# Electron affinities of radicals (computed, gas phase, 298.15 K, ±2 kJ/mol)

{"radical": "N#Cc1cnc(C([NH])=O)nc1", "anion": "N#Cc1cnc(C([NH-])=O)nc1", "electron_affinity_kj_per_mol": 324.7}
{"radical": "N#Cc1cnc([S])nc1", "anion": "N#Cc1cnc([S-])nc1", "electron_affinity_kj_per_mol": 330.5}